**Bond strengths of CSC(C)CCC#N, calculated (gas phase, 298.15 K, machine-learned potential, ±0.5 kcal/mol)**

bond	radicals formed	bond dissociation enthalpy (kcal/mol)
C-C	[CH2]CC(C)SC + [C]#N	121.9
C-H	[CH2]C(CCC#N)SC + [H] (hydrogen atom)	101.1
C-H	CSC(C)[CH]CC#N + [H] (hydrogen atom)	99.3
C-H	[CH2]SC(C)CCC#N + [H] (hydrogen atom)	93.8
C-H	CSC(C)C[CH]C#N + [H] (hydrogen atom)	93.7
C-H	CS[C](C)CCC#N + [H] (hydrogen atom)	92.8
C-C	C[CH]SC + [CH2]CC#N	84.0
C-C	[CH2]C(C)SC + [CH2]C#N	82.9
C-C	CS[CH]CCC#N + [CH3] (methyl radical)	82.6
C-S	[CH3] (methyl radical) + CC([S])CCC#N	73.9
C-S	C[S] + C[CH]CCC#N	72.5